# Calculated proton affinities (isolated molecules, 298.15 K, machine-learned potential, ±2 kJ/mol)

## CC(=O)NC1CCCC1C(=O)O

ion formed: atom | proton affinity (kJ/mol)
CC(=[OH+])NC1CCCC1C(=O)O: O | 933

## CC(=O)NC1CCCC1C(C)(C)C

CC(=[OH+])NC1CCCC1C(C)(C)C: O | 918

## CC(=O)NC1CCCC1C(C)=O

CC(=O)C1CCCC1NC(C)=[OH+]: O | 952

## CC(=O)NC1CCCC1C(N)=O

CC(=O)NC1CCCC1C(N)=[OH+]: O | 961
CC(=[OH+])NC1CCCC1C(N)=O: O | 957

## CC(=O)NC1CCCC1C1CC1

CC(=[OH+])NC1CCCC1C1CC1: O | 927

## CC(=O)NC1CCCC1C=O

CC(=[OH+])NC1CCCC1C=O: O | 938

## CC(=O)NC1CCCC1CO

CC(=[OH+])NC1CCCC1CO: O | 948

## CC(=O)NC1CCCC1Cc1ccccc1

CC(=[OH+])NC1CCCC1Cc1ccccc1: O | 941

## CC(=O)NC1CCCC1O

CC(=[OH+])NC1CCCC1O: O | 932

## CC(=O)NC1CCCC1S(C)(=O)=O

CC(=[OH+])NC1CCCC1S(C)(=O)=O: O | 928

## CC(=O)OC1CCCC1Br

CC(=[OH+])OC1CCCC1Br: O | 836
CC(=O)[OH+]C1CCCC1Br: O | 766

## CC(=O)OC1CCCC1C

CC(=[OH+])OC1CCCC1C: O | 848
CC(=O)[OH+]C1CCCC1C: O | 774